Electron affinities of radicals, calculated (isolated molecules, 298.15 K, ±0.4 kcal/mol)

radical	anion	electron affinity (kcal/mol)
[O]C(=O)NC1CC1	O=C([O-])NC1CC1	76.7
O=C(O)[N]C1CC1	O=C(O)[N-]C1CC1	58.9
[O]C(=O)NCCO	O=C([O-])NCCO	87.5
O=C(O)[N]CCO	O=C(O)[N-]CCO	71.6
[O]C(=O)NCCl	O=C([O-])NCCl	90.1
O=C(O)[N]CCl	O=C(O)[N-]CCl	76.4